Calculated positions (Å), relaxed molecules. Atoms in the order of the SMILES, hydrogens last

**CP(C)/C=N\OC(=O)CC(=O)O**

Bonds of each atom but hydrogen, with their lengths:
C1: P2 1.837, H13 1.085, H14 1.091, H15 1.090
P2: C1 1.837, C3 1.839, C4 1.825
C3: P2 1.839, H16 1.090, H17 1.089, H18 1.088
C4: P2 1.825, N5 1.277, H19 1.086
N5: C4 1.277, O6 1.422
O6: N5 1.422, C7 1.363
C7: O6 1.363, O8 1.195, C9 1.506
O8: C7 1.195
C9: C7 1.506, C10 1.506, H20 1.088, H21 1.087
C10: C9 1.506, O11 1.201, O12 1.346
O11: C10 1.201
O12: C10 1.346, H22 0.965

atom x y z
C1 0.957 1.967 -0.889
P2 2.259 0.793 -0.340
C3 2.889 1.687 1.139
C4 1.270 -0.441 0.570
N5 0.290 -1.143 0.149
O6 0.027 -0.812 -1.209
C7 -1.171 -1.274 -1.665
O8 -1.454 -1.072 -2.808
C9 -2.047 -2.011 -0.687
C10 -2.520 -1.112 0.425
O11 -2.488 0.089 0.415
O12 -3.032 -1.829 1.442
H13 0.484 1.600 -1.794
H14 1.454 2.913 -1.108
H15 0.198 2.128 -0.124
H16 2.087 2.051 1.781
H17 3.482 2.536 0.801
H18 3.544 1.033 1.711
H19 1.549 -0.686 1.591
H20 -2.915 -2.365 -1.239
H21 -1.527 -2.862 -0.255
H22 -3.342 -1.190 2.095

**C=C(C)[C@H](Br)Cc1ccc(C)cc1**

Bonds of each atom but hydrogen, with their lengths:
C1: C2 1.335, H14 1.081, H15 1.081
C2: C1 1.335, C3 1.499, C4 1.498
C3: C2 1.499, H16 1.088, H17 1.091, H18 1.090
C4: C2 1.498, Br5 1.974, C6 1.528, H19 1.087
Br5: C4 1.974
C6: C4 1.528, C7 1.505, H20 1.089, H21 1.090
C7: C6 1.505, C8 1.395, C13 1.392
C8: C7 1.395, C9 1.389, H22 1.084
C9: C8 1.389, C10 1.394, H23 1.083
C10: C9 1.394, C11 1.503, C12 1.393
C11: C10 1.503, H24 1.091, H25 1.089, H26 1.088
C12: C10 1.393, C13 1.391, H27 1.082
C13: C7 1.392, C12 1.391, H28 1.082

atom x y z
C1 -2.380 -1.189 -1.137
C2 -1.969 0.014 -1.543
C3 -1.437 0.259 -2.923
C4 -2.004 1.163 -0.582
Br5 -3.273 2.525 -1.240
C6 -0.659 1.845 -0.337
C7 0.295 0.907 0.353
C8 0.158 0.646 1.717
C9 1.008 -0.242 2.363
C10 2.023 -0.898 1.668
C11 2.972 -1.823 2.377
C12 2.157 -0.641 0.305
C13 1.305 0.248 -0.343
H14 -2.344 -2.043 -1.799
H15 -2.754 -1.348 -0.135
H16 -1.570 -0.624 -3.544
H17 -0.373 0.498 -2.899
H18 -1.950 1.098 -3.393
H19 -2.437 0.843 0.362
H20 -0.244 2.192 -1.282
H21 -0.831 2.725 0.283
H22 -0.618 1.150 2.281
H23 0.884 -0.426 3.423
H24 3.848 -1.277 2.731
H25 3.321 -2.613 1.714
H26 2.499 -2.284 3.241
H27 2.936 -1.139 -0.257
H28 1.435 0.434 -1.401

**F/C=C\C=C\Cl**

Bonds of each atom but hydrogen, with their lengths:
F1: C2 1.341
C2: F1 1.341, C3 1.332, H7 1.078
C3: C2 1.332, C4 1.449, H8 1.080
C4: C3 1.449, C5 1.335, H9 1.081
C5: C4 1.335, Cl6 1.721, H10 1.079
Cl6: C5 1.721

atom x y z
F1 -1.973 1.436 -0.575
C2 -0.858 1.112 -1.246
C3 0.066 0.311 -0.717
C4 -0.032 -0.278 0.603
C5 0.925 -1.073 1.088
Cl6 0.834 -1.782 2.653
H7 -0.812 1.562 -2.225
H8 0.932 0.102 -1.328
H9 -0.905 -0.059 1.201
H10 1.821 -1.330 0.545